Conformers, calculated (gas phase, atoms numbered as in the SMILES, hydrogens last, ±0.004 eV)

O=C(O)CN(CO)c1oc(O)nc1N[C@@H](Cl)OC(F)(F)F:

conformer: shape | energy above the lowest (eV)
1: O1-C2-O3-H22 2°; O1-C2-C4-N5 1°; C2-C4-N5-C6 78°; C4-N5-C6-O7 71°; N5-C6-O7-H27 62°; hydrogen bond N14-H···O1 2.01 Å | 0.000
2: O1-C2-O3-H22 178°; O1-C2-C4-N5 146°; C2-C4-N5-C6 85°; C4-N5-C6-O7 -76°; N5-C6-O7-H27 -79°; hydrogen bond O3-H···O7 1.76 Å | 0.035
3: O1-C2-O3-H22 178°; O1-C2-C4-N5 -142°; C2-C4-N5-C6 -83°; C4-N5-C6-O7 75°; N5-C6-O7-H27 73°; hydrogen bond O3-H···O7 1.77 Å | 0.107
4: O1-C2-O3-H22 0°; O1-C2-C4-N5 -12°; C2-C4-N5-C6 68°; C4-N5-C6-O7 134°; N5-C6-O7-H27 -59°; hydrogen bond N14-H···O7 2.03 Å | 0.112
5: O1-C2-O3-H22 -1°; O1-C2-C4-N5 142°; C2-C4-N5-C6 129°; C4-N5-C6-O7 69°; N5-C6-O7-H27 -177°; hydrogen bond N14-H···O7 2.10 Å | 0.154

O=C(O)CN(c1cnn(B(O)O)c1)c1ncsn1:

1: O1-C2-O3-H19 -1°; O1-C2-C4-N5 -7°; C2-C4-N5-C6 -82°; C4-N5-C6-C7 3°; N8-N9-B10-O11 0°; hydrogen bond O11-H···N8 2.24 Å | 0.000
2: O1-C2-O3-H19 -1°; O1-C2-C4-N5 3°; C2-C4-N5-C6 -85°; C4-N5-C6-C7 11°; N8-N9-B10-O11 0°; hydrogen bond O11-H···N8 2.23 Å | 0.023
3: O1-C2-O3-H19 -1°; O1-C2-C4-N5 154°; C2-C4-N5-C6 -72°; C4-N5-C6-C7 -176°; N8-N9-B10-O11 180°; hydrogen bond O12-H···N8 2.25 Å | 0.031
4: O1-C2-O3-H19 0°; O1-C2-C4-N5 153°; C2-C4-N5-C6 -72°; C4-N5-C6-C7 -2°; N8-N9-B10-O11 0°; hydrogen bond O11-H···N8 2.22 Å | 0.148

O=C(O)CNc1cc(C(=O)Nc2cccc(F)c2)ccn1:

1: O1-C2-O3-H22 0°; O1-C2-C4-N5 -5°; C2-C4-N5-C6 169°; C4-N5-C6-C7 -171°; C7-C8-C9-O10 24° | 0.000
2: O1-C2-O3-H22 -1°; O1-C2-C4-N5 -8°; C2-C4-N5-C6 163°; C4-N5-C6-C7 -168°; C7-C8-C9-O10 149° | 0.021
3: O1-C2-O3-H22 -180°; O1-C2-C4-N5 -118°; C2-C4-N5-C6 -86°; C4-N5-C6-C7 -164°; C7-C8-C9-O10 146°; hydrogen bond O3-H···N21 1.80 Å | 0.059
4: O1-C2-O3-H22 0°; O1-C2-C4-N5 -163°; C2-C4-N5-C6 -175°; C4-N5-C6-C7 169°; C7-C8-C9-O10 -24° | 0.096
5: O1-C2-O3-H22 -1°; O1-C2-C4-N5 160°; C2-C4-N5-C6 173°; C4-N5-C6-C7 -170°; C7-C8-C9-O10 -150° | 0.144